# Conformers (calculated, isolated molecules, atoms numbered as in the SMILES, hydrogens last, from a machine-learned potential, ±0.1 kcal/mol)

## N/C=C/C=C\C=C\CF

conformer: shape | ΔE (kcal/mol)
- 1: H10-N1-C2-C3 -153°; C2-C3-C4-C5 179°; C4-C5-C6-C7 -179°; C6-C7-C8-F9 120° | 0.00
- 2: H10-N1-C2-C3 18°; C2-C3-C4-C5 178°; C4-C5-C6-C7 -39°; C6-C7-C8-F9 -119° | 2.89
- 3: H10-N1-C2-C3 19°; C2-C3-C4-C5 -178°; C4-C5-C6-C7 37°; C6-C7-C8-F9 -119° | 3.17
- 4: H10-N1-C2-C3 -16°; C2-C3-C4-C5 36°; C4-C5-C6-C7 -173°; C6-C7-C8-F9 -2° | 3.71

19
N/C=C/C=C\C=C\CF conformer 1, 0.00 kcal/mol
N -0.477 -3.928 -0.932
C 0.492 -2.970 -0.692
C 0.262 -1.679 -0.390
C 1.343 -0.733 -0.252
C 1.241 0.584 0.036
C 0.005 1.302 0.264
C -0.057 2.617 0.523
C -1.339 3.340 0.719
F -1.384 3.912 1.991
H -0.210 -4.875 -0.732
H -1.399 -3.708 -0.594
H 1.509 -3.318 -0.830
H -0.760 -1.345 -0.260
H 2.339 -1.136 -0.399
H 2.153 1.165 0.104
H -0.925 0.747 0.215
H 0.852 3.203 0.588
H -1.456 4.159 0.009
H -2.188 2.663 0.631

19
N/C=C/C=C\C=C\CF conformer 2, 2.89 kcal/mol
N -1.750 0.059 -3.121
C -0.522 0.446 -2.615
C -0.051 0.143 -1.391
C 1.294 0.485 -0.995
C 1.872 0.281 0.208
C 1.239 -0.280 1.399
C -0.008 -0.038 1.826
C -0.562 -0.646 3.063
F -1.670 -1.438 2.751
H -2.425 -0.243 -2.439
H -2.146 0.666 -3.816
H 0.100 0.988 -3.316
H -0.681 -0.402 -0.699
H 1.915 0.921 -1.770
H 2.925 0.516 0.301
H 1.862 -0.927 2.011
H -0.652 0.645 1.286
H -0.913 0.109 3.766
H 0.173 -1.284 3.551

19
N/C=C/C=C\C=C\CF conformer 3, 3.17 kcal/mol
N -1.356 -2.846 -1.739
C -0.131 -2.226 -1.565
C 0.073 -1.054 -0.936
C 1.403 -0.520 -0.757
C 1.762 0.614 -0.119
C 0.897 1.535 0.612
C -0.159 1.213 1.371
C -0.985 2.238 2.059
F -0.950 2.039 3.439
H -2.161 -2.253 -1.631
H -1.427 -3.451 -2.537
H 0.715 -2.800 -1.923
H -0.776 -0.487 -0.575
H 2.197 -1.086 -1.232
H 2.806 0.900 -0.172
H 1.171 2.585 0.556
H -0.434 0.177 1.528
H -2.034 2.179 1.766
H -0.612 3.242 1.858

19
N/C=C/C=C\C=C\CF conformer 4, 3.71 kcal/mol
N 0.570 -3.044 -1.210
C 0.891 -1.798 -0.693
C 1.479 -1.579 0.496
C 1.727 -0.263 1.069
C 0.951 0.839 0.992
C -0.375 0.917 0.409
C -1.029 2.074 0.241
C -2.406 2.193 -0.315
F -2.909 0.959 -0.688
H 1.017 -3.824 -0.758
H 0.602 -3.114 -2.212
H 0.590 -0.967 -1.317
H 1.842 -2.434 1.056
H 2.651 -0.168 1.629
H 1.330 1.751 1.438
H -0.865 -0.005 0.125
H -0.558 3.013 0.515
H -3.091 2.617 0.421
H -2.417 2.832 -1.200

## N/C=C/C=C/C=C\Cl

- 1: H9-N1-C2-C3 -18°; C2-C3-C4-C5 -180°; C4-C5-C6-C7 -180° | 0.00
- 2: H9-N1-C2-C3 14°; C2-C3-C4-C5 -26°; C4-C5-C6-C7 -178° | 3.04
- 3: H9-N1-C2-C3 153°; C2-C3-C4-C5 180°; C4-C5-C6-C7 0° | 3.61

16
N/C=C/C=C/C=C\Cl conformer 1, 0.00 kcal/mol
N -0.018 -1.060 3.560
C -0.125 -0.220 2.466
C 0.017 -0.587 1.179
C -0.021 0.363 0.098
C 0.111 0.042 -1.207
C 0.059 1.027 -2.258
C 0.174 0.797 -3.573
Cl 0.415 -0.777 -4.243
H -0.099 -2.044 3.365
H -0.536 -0.783 4.374
H -0.278 0.823 2.716
H 0.172 -1.632 0.932
H -0.171 1.405 0.367
H 0.262 -0.992 -1.490
H -0.089 2.062 -1.969
H 0.127 1.575 -4.316

16
N/C=C/C=C/C=C\Cl conformer 2, 3.04 kcal/mol
N 1.209 1.903 2.569
C 0.884 1.061 1.521
C 0.180 -0.080 1.624
C -0.253 -0.863 0.480
C -0.473 -0.392 -0.764
C -0.836 -1.253 -1.864
C -1.044 -0.879 -3.132
Cl -0.895 0.754 -3.675
H 1.086 1.518 3.491
H 2.073 2.406 2.472
H 1.205 1.414 0.549
H -0.067 -0.457 2.610
H -0.412 -1.922 0.655
H -0.390 0.669 -0.967
H -0.953 -2.310 -1.655
H -1.315 -1.567 -3.915

16
N/C=C/C=C/C=C\Cl conformer 3, 3.61 kcal/mol
N 0.816 -2.653 -2.301
C 0.330 -1.923 -1.231
C 0.541 -0.611 -1.017
C -0.072 0.094 0.079
C 0.133 1.410 0.316
C -0.410 2.235 1.377
C -1.241 1.967 2.394
Cl -1.950 0.434 2.743
H 0.950 -3.634 -2.132
H 1.590 -2.238 -2.793
H -0.319 -2.479 -0.565
H 1.189 -0.055 -1.687
H -0.719 -0.481 0.727
H 0.790 1.936 -0.367
H -0.090 3.271 1.358
H -1.537 2.727 3.098